## Enthalpies of isomers of C12H12ClN5O3, calculated (gas phase, 298.15 K, ±0.3 kcal/mol)

isomer                                     enthalpy above the lowest of these (kcal/mol)
CN(C(=O)O)c1cc(/C(=N/c2ccccn2)NO)[nH]c1Cl  0.7
CN(C(=O)O)c1cc(/C(=N\c2ccccn2)NO)[nH]c1Cl  0.0